Reaction enthalpies from bond strengths, calculated (isolated molecules, 298.15 K, bond dissociation enthalpies in kcal/mol, machine-learned potential, ±0.5 kcal/mol):

CCC(N)c1ccncc1 + O (water) → CCO (ethanol) + NCc1ccncc1: ΔH 15.3 kcal/mol
  broken: C-C in CCC(N)c1ccncc1 70.0, O-H in O (water) 118.6
  formed: C-O in CCO (ethanol) 93.9, C-H in NCc1ccncc1 79.4